Computed vibrations (isolated molecules, harmonic)

C[Si](C)(C)c1ccc([N+](=O)[O-])c(/C=N/O)c1, C10H14N2O3Si:

Frequencies (harmonic, cm-1): 13, 43, 53, 73, 94, 111, 143, 156, 161, 170, 182, 190, 190, 201, 231, 284, 306, 311, 312, 371, 410, 424, 451, 515, 558, 598, 637, 656, 678, 703, 705, 713, 738, 768, 772, 783, 853, 858, 866, 867, 870, 932, 953, 957, 989, 1003, 1092, 1140, 1189, 1231, 1286, 1290, 1292, 1298, 1303, 1334, 1386, 1405, 1446, 1457, 1459, 1460, 1470, 1471, 1477, 1513, 1576, 1613, 1643, 1672, 3028, 3028, 3028, 3110, 3110, 3112, 3114, 3115, 3116, 3170, 3175, 3198, 3225, 3839
Zero-point energy: 144.0 kcal/mol
Entropy at 298.15 K (vibrations below 60 cm^-1 counted as 60): 572.2 J/(mol K)
Rotational constants (GHz): 0.661, 0.286, 0.215

C[Si](C)(C)c1ccc2c(c1)CC[C@@H](CN[C@@H]1CCSC1)C2, C18H29NSSi:

Frequencies (harmonic, cm-1): 13, 19, 24, 34, 59, 73, 93, 110, 132, 137, 155, 158, 171, 181, 185, 189, 212, 220, 225, 244, 248, 276, 321, 351, 380, 386, 423, 435, 452, 477, 520, 544, 559, 611, 632, 648, 675, 689, 701, 701, 702, 722, 739, 753, 769, 772, 778, 821, 827, 854, 857, 862, 864, 879, 894, 902, 911, 924, 943, 966, 968, 979, 998, 1035, 1055, 1068, 1088, 1110, 1122, 1128, 1141, 1156, 1163, 1169, 1177, 1206, 1219, 1225, 1244, 1255, 1266, 1285, 1287, 1287, 1294, 1297, 1306, 1310, 1314, 1318, 1339, 1348, 1362, 1366, 1384, 1408, 1416, 1428, 1457, 1459, 1461, 1469, 1470, 1477, 1478, 1481, 1485, 1492, 1496, 1502, 1507, 1512, 1530, 1605, 1645, 2934, 2998, 3008, 3019, 3025, 3026, 3027, 3028, 3038, 3041, 3054, 3059, 3062, 3069, 3075, 3076, 3102, 3107, 3108, 3110, 3111, 3112, 3113, 3126, 3138, 3145, 3148, 3168, 3511
Zero-point energy: 273.0 kcal/mol
Entropy at 298.15 K (vibrations below 60 cm^-1 counted as 60): 671.8 J/(mol K)
Rotational constants (GHz): 0.870, 0.075, 0.072